Isomers (calculated, gas phase, 298.15 K, ±0.02 eV)

**C9H16O3**

{"isomer": "CC(=O)O[C@H]1CCC[C@@H](CO)C1", "delta_h_relative_to_the_lowest_isomer_listed_ev": 0.126}
{"isomer": "COC(=O)[C@H]1CCCC[C@@H]1CO", "delta_h_relative_to_the_lowest_isomer_listed_ev": 0.313}
{"isomer": "COC(=O)[C@H]1CCC[C@H](OC)C1", "delta_h_relative_to_the_lowest_isomer_listed_ev": 0.703}
{"isomer": "CO[C@H]1CCC[C@@H](OC(C)=O)C1", "delta_h_relative_to_the_lowest_isomer_listed_ev": 0.489}
{"isomer": "COC(=O)[C@H]1CCC[C@@H](CO)C1", "delta_h_relative_to_the_lowest_isomer_listed_ev": 0.354}
{"isomer": "COC(=O)[C@H]1CCCC[C@@H]1OC", "delta_h_relative_to_the_lowest_isomer_listed_ev": 0.690}
{"isomer": "CC(=O)O[C@H]1CCCC[C@@H]1CO", "delta_h_relative_to_the_lowest_isomer_listed_ev": 0.000}
{"isomer": "CO[C@H]1CCCC[C@@H]1OC(C)=O", "delta_h_relative_to_the_lowest_isomer_listed_ev": 0.533}

**C10H10O3**

{"isomer": "C=CCC(=O)CC(=O)c1ccco1", "delta_h_relative_to_the_lowest_isomer_listed_ev": 1.820}
{"isomer": "COC(=O)c1cccc(C(C)=O)c1", "delta_h_relative_to_the_lowest_isomer_listed_ev": 0.000}
{"isomer": "O=C(/C=C/CO)Oc1ccccc1", "delta_h_relative_to_the_lowest_isomer_listed_ev": 0.976}
{"isomer": "CC(=O)Oc1ccc(C(C)=O)cc1", "delta_h_relative_to_the_lowest_isomer_listed_ev": 0.021}
{"isomer": "COc1ccc(C(=O)C(C)=O)cc1", "delta_h_relative_to_the_lowest_isomer_listed_ev": 0.992}
{"isomer": "COc1cc2ccc(CO)cc2o1", "delta_h_relative_to_the_lowest_isomer_listed_ev": 1.222}
{"isomer": "C=C[C@H](C=O)O/C=C\\c1ccco1", "delta_h_relative_to_the_lowest_isomer_listed_ev": 2.939}
{"isomer": "C1=C[C@H](Oc2ccccc2)OOC1", "delta_h_relative_to_the_lowest_isomer_listed_ev": 3.992}

**C15H20BClO2**

{"isomer": "OB(O)CC[C@]1(Cl)CCC[C@H]1/C=C\\c1ccccc1", "delta_h_relative_to_the_lowest_isomer_listed_ev": 0.049}
{"isomer": "OB(O)CC[C@]1(Cl)CCC[C@@H]1/C=C\\c1ccccc1", "delta_h_relative_to_the_lowest_isomer_listed_ev": 0.172}
{"isomer": "OB(O)CC[C@]1(Cl)CCC[C@@H]1/C=C/c1ccccc1", "delta_h_relative_to_the_lowest_isomer_listed_ev": 0.090}
{"isomer": "OB(O)CC[C@]1(Cl)CCC[C@H]1/C=C/c1ccccc1", "delta_h_relative_to_the_lowest_isomer_listed_ev": 0.000}